**Computed conformers (gas phase, atoms numbered as in the SMILES, hydrogens last, machine-learned potential, ±0.004 eV)**

**CC#C/C=N/C(=O)Cc1ccncc1**

conformer: shape | relative energy (eV)
1: C4-N5-C6-O7 -50°; N5-C6-C8-C9 -66°; C6-C8-C9-C10 91° | 0.000
2: C4-N5-C6-O7 -51°; N5-C6-C8-C9 -67°; C6-C8-C9-C10 89° | 0.000
3: C4-N5-C6-O7 -52°; N5-C6-C8-C9 -67°; C6-C8-C9-C10 95° | 0.000
4: C4-N5-C6-O7 -43°; N5-C6-C8-C9 -171°; C6-C8-C9-C10 -65° | 0.028
5: C4-N5-C6-O7 -40°; N5-C6-C8-C9 82°; C6-C8-C9-C10 70° | 0.028

**NC(=O)C/C=C/COP(=O)(O)O**

1: H13-N1-C2-O3 -157°; N1-C2-C4-C5 47°; C2-C4-C5-C6 -113°; C5-C6-C7-O8 -112°; C6-C7-O8-P9 40°; hydrogen bond N1-H···O10 1.99 Å | 0.000
2: H13-N1-C2-O3 178°; N1-C2-C4-C5 178°; C2-C4-C5-C6 -112°; C5-C6-C7-O8 -19°; C6-C7-O8-P9 -75°; hydrogen bond O11-H···O3 1.76 Å | 0.022
3: H13-N1-C2-O3 -157°; N1-C2-C4-C5 47°; C2-C4-C5-C6 -112°; C5-C6-C7-O8 -111°; C6-C7-O8-P9 38°; hydrogen bond N1-H···O10 1.98 Å | 0.026
4: H13-N1-C2-O3 3°; N1-C2-C4-C5 -167°; C2-C4-C5-C6 -100°; C5-C6-C7-O8 -109°; C6-C7-O8-P9 94°; hydrogen bond O11-H···O3 1.79 Å | 0.082
5: H13-N1-C2-O3 0°; N1-C2-C4-C5 9°; C2-C4-C5-C6 -112°; C5-C6-C7-O8 -9°; C6-C7-O8-P9 -86°; hydrogen bond N1-H···O10 2.04 Å | 0.105

**NC(=O)C/C=C\COP(=O)(O)O**

1: H13-N1-C2-O3 170°; N1-C2-C4-C5 -160°; C2-C4-C5-C6 -114°; C5-C6-C7-O8 103°; C6-C7-O8-P9 -77°; hydrogen bond O11-H···O3 1.71 Å | 0.000
2: H13-N1-C2-O3 8°; N1-C2-C4-C5 31°; C2-C4-C5-C6 82°; C5-C6-C7-O8 -30°; C6-C7-O8-P9 126°; hydrogen bond O12-H···O3 1.70 Å | 0.107
3: H13-N1-C2-O3 -174°; N1-C2-C4-C5 136°; C2-C4-C5-C6 109°; C5-C6-C7-O8 -8°; C6-C7-O8-P9 -98°; hydrogen bond O11-H···O3 1.66 Å | 0.109
4: H13-N1-C2-O3 9°; N1-C2-C4-C5 -139°; C2-C4-C5-C6 -108°; C5-C6-C7-O8 7°; C6-C7-O8-P9 98°; hydrogen bond O12-H···O3 1.66 Å | 0.110
5: H13-N1-C2-O3 166°; N1-C2-C4-C5 31°; C2-C4-C5-C6 80°; C5-C6-C7-O8 -32°; C6-C7-O8-P9 150°; hydrogen bond O11-H···O3 1.74 Å | 0.143

**NC(=O)[C@H]1CCC[C@@H](C(=O)O)O1**

1: H13-N1-C2-O3 2°; N1-C2-C4-C5 -119°; C7-C8-C9-O10 111°; C8-C9-O11-H23 178°; C2 on C4 equatorial; C9 on C8 equatorial | 0.000
2: H13-N1-C2-O3 177°; N1-C2-C4-C5 -119°; C7-C8-C9-O10 -66°; C8-C9-O11-H23 -178°; C2 on C4 equatorial; C9 on C8 equatorial | 0.025
3: H13-N1-C2-O3 -1°; N1-C2-C4-C5 -105°; C7-C8-C9-O10 -42°; C8-C9-O11-H23 -2°; C2 on C4 equatorial; C9 on C8 equatorial; hydrogen bond O11-H···O12 1.93 Å | 0.047
4: H13-N1-C2-O3 4°; N1-C2-C4-C5 -139°; C7-C8-C9-O10 -73°; C8-C9-O11-H23 3°; C2 on C4 equatorial; C9 on C8 equatorial; hydrogen bond O11-H···O12 1.94 Å | 0.052

**O=CC[C@H](CNCc1cnnnc1)/C(=N\O)c1conn1**

1: O1-C2-C3-C4 -1°; C2-C3-C4-C5 -75°; C3-C4-C5-N6 172°; C4-C5-N6-C7 163°; C5-N6-C7-C8 -79° | 0.000
2: O1-C2-C3-C4 0°; C2-C3-C4-C5 -79°; C3-C4-C5-N6 176°; C4-C5-N6-C7 -80°; C5-N6-C7-C8 174° | 0.061
3: O1-C2-C3-C4 -40°; C2-C3-C4-C5 -80°; C3-C4-C5-N6 54°; C4-C5-N6-C7 82°; C5-N6-C7-C8 175° | 0.074
4: O1-C2-C3-C4 -130°; C2-C3-C4-C5 -174°; C3-C4-C5-N6 -179°; C4-C5-N6-C7 167°; C5-N6-C7-C8 -73° | 0.092
5: O1-C2-C3-C4 -98°; C2-C3-C4-C5 -177°; C3-C4-C5-N6 -173°; C4-C5-N6-C7 -47°; C5-N6-C7-C8 -64° | 0.097

**CCCC(=O)/C=C(\O)[S@](C)=O**

1: C1-C2-C3-C4 70°; C2-C3-C4-O5 18°; C3-C4-C6-C7 -179°; C6-C7-O8-H20 0°; C6-C7-S9-C10 117°; hydrogen bond O8-H···O5 1.65 Å | 0.000
2: C1-C2-C3-C4 -71°; C2-C3-C4-O5 -12°; C3-C4-C6-C7 178°; C6-C7-O8-H20 0°; C6-C7-S9-C10 119°; hydrogen bond O8-H···O5 1.66 Å | 0.000
3: C1-C2-C3-C4 -176°; C2-C3-C4-O5 4°; C3-C4-C6-C7 -179°; C6-C7-O8-H20 0°; C6-C7-S9-C10 119°; hydrogen bond O8-H···O5 1.66 Å | 0.001
4: C1-C2-C3-C4 -64°; C2-C3-C4-O5 -61°; C3-C4-C6-C7 -179°; C6-C7-O8-H20 0°; C6-C7-S9-C10 118°; hydrogen bond O8-H···O5 1.63 Å | 0.022